Bond dissociation enthalpies of CCCC(C)OC, calculated (isolated molecules, 298.15 K, machine-learned potential, ±0.4 kcal/mol)

| bond | radicals formed | bond dissociation enthalpy (kcal/mol) |
| --- | --- | --- |
| C-C | methyl radical, [CH3] + [CH2]CC(C)OC | 89.3 |
| C-C | ethyl radical, [CH2]C + [CH2]C(C)OC | 89.7 |
| C-C | [CH2]CC + C[CH]OC | 85.1 |
| C-C | CCC[CH]OC + methyl radical, [CH3] | 86.1 |
| C-O | C[CH]CCC + methoxy radical, C[O] | 86.2 |
| C-O | CCCC(C)[O] + methyl radical, [CH3] | 83.8 |
| C-H | [CH2]CCC(C)OC + hydrogen atom, [H] | 101.3 |
| C-H | C[CH]CC(C)OC + hydrogen atom, [H] | 98.8 |
| C-H | CC[CH]C(C)OC + hydrogen atom, [H] | 99.2 |
| C-H | CCC[C](C)OC + hydrogen atom, [H] | 95.2 |
| C-H | [CH2]C(CCC)OC + hydrogen atom, [H] | 101.9 |
| C-H | [CH2]OC(C)CCC + hydrogen atom, [H] | 95.1 |